Relaxed molecules, calculated positions (nm). Atoms in the order of the SMILES, hydrogens last

22
C8H9NO4
C -0.2592 0.2205 0.4181
C -0.1726 0.1495 0.3736
C -0.0684 0.0644 0.3166
C -0.0697 0.0707 0.1643
C 0.0386 -0.0167 0.1074
O 0.1153 -0.0824 0.1712
O 0.0518 -0.0218 -0.0296
N -0.0423 0.0570 -0.0982
C -0.0219 0.0492 -0.2237
C 0.0901 -0.0261 -0.2892
O 0.1832 0.0298 -0.3405
O 0.0705 -0.1574 -0.2856
C 0.1769 -0.2347 -0.3435
H -0.3352 0.2826 0.4586
H 0.0291 0.0954 0.3540
H -0.0827 -0.0384 0.3496
H -0.1659 0.0391 0.1242
H -0.0553 0.1727 0.1289
H -0.0875 0.1089 -0.2855
H 0.1904 -0.2074 -0.4478
H 0.1458 -0.3379 -0.3341
H 0.2691 -0.2168 -0.2890

Bonds of each atom but hydrogen, with their lengths:
C1: C2 0.1205, H14 0.1062
C2: C1 0.1205, C3 0.1461
C3: C2 0.1461, C4 0.1524, H15 0.1089, H16 0.1089
C4: C3 0.1524, C5 0.1504, H17 0.1089, H18 0.1089
C5: C4 0.1504, O6 0.1195, O7 0.1377
O6: C5 0.1195
O7: C5 0.1377, N8 0.1406
N8: O7 0.1406, C9 0.1274
C9: N8 0.1274, C10 0.1500, H19 0.1081
C10: C9 0.1500, O11 0.1201, O12 0.1328
O11: C10 0.1201
O12: C10 0.1328, C13 0.1437
C13: O12 0.1437, H20 0.1087, H21 0.1082, H22 0.1086

Double bonds: C5=O6, N8=C9, C10=O11
Triple bond: C1#C2

N8=C9 Z: O7 and C10 on the same side

SMILES: C#CCCC(=O)O/N=C\C(=O)OC

30
C13H15ClO
C 0.2558 0.1711 0.1015
O 0.2919 0.1000 0.2178
C 0.1840 0.0240 0.2698
C 0.1493 -0.0932 0.1835
C 0.0320 -0.1058 0.1211
C -0.0049 -0.2184 0.0338
C -0.1505 -0.2560 0.0195
C -0.0806 -0.1899 -0.0951
C -0.1101 -0.0492 -0.1340
C -0.2378 0.0051 -0.1237
C -0.2629 0.1372 -0.1596
C -0.1585 0.2154 -0.2065
Cl -0.1882 0.3804 -0.2504
C -0.0301 0.1637 -0.2187
C -0.0069 0.0317 -0.1822
H 0.2269 0.1042 0.0201
H 0.3426 0.2291 0.0715
H 0.1722 0.2391 0.1215
H 0.2169 -0.0089 0.3682
H 0.0957 0.0880 0.2824
H 0.2260 -0.1689 0.1710
H -0.0423 -0.0276 0.1333
H 0.0671 -0.2990 0.0292
H -0.2207 -0.1965 0.0763
H -0.1754 -0.3605 0.0111
H -0.0538 -0.2547 -0.1776
H -0.3190 -0.0564 -0.0872
H -0.3621 0.1792 -0.1515
H 0.0500 0.2262 -0.2554
H 0.0930 -0.0090 -0.1901

Bonds of each atom but hydrogen, with their lengths:
C1: O2 0.1410, H16 0.1093, H17 0.1086, H18 0.1096
O2: C1 0.1410, C3 0.1419
C3: O2 0.1419, C4 0.1496, H19 0.1088, H20 0.1098
C4: C3 0.1496, C5 0.1335, H21 0.1085
C5: C4 0.1335, C6 0.1472, H22 0.1086
C6: C5 0.1472, C7 0.1511, C8 0.1522, H23 0.1082
C7: C6 0.1511, C8 0.1496, H24 0.1081, H25 0.1078
C8: C6 0.1522, C7 0.1496, C9 0.1489, H26 0.1083
C9: C8 0.1489, C10 0.1391, C15 0.1397
C10: C9 0.1391, C11 0.1392, H27 0.1082
C11: C10 0.1392, C12 0.1386, H28 0.1080
C12: C11 0.1386, Cl13 0.1733, C14 0.1390
Cl13: C12 0.1733
C14: C12 0.1390, C15 0.1389, H29 0.1080
C15: C9 0.1397, C14 0.1389, H30 0.1082

Double bond: C4=C5
Aromatic bonds: C9:C10, C9:C15, C10:C11, C11:C12, C12:C14, C14:C15

C4=C5 E: C3 and C6 on opposite sides

SMILES: COC/C=C/[C@H]1C[C@H]1c1ccc(Cl)cc1

19
C6H11BrO
C -0.0784 0.1411 -0.0908
C -0.0247 0.0004 -0.0676
C 0.0782 -0.0358 -0.1743
C 0.0377 -0.0151 0.0712
C 0.0789 -0.1587 0.0970
O 0.1730 -0.1893 0.1660
C -0.0485 0.0325 0.1870
Br -0.2184 -0.0632 0.1976
H -0.1626 0.1638 -0.0256
H -0.1127 0.1518 -0.1937
H -0.0002 0.2155 -0.0739
H -0.1082 -0.0698 -0.0745
H 0.1185 -0.1361 -0.1599
H 0.1619 0.0343 -0.1718
H 0.0338 -0.0317 -0.2736
H 0.1295 0.0447 0.0766
H 0.0156 -0.2363 0.0503
H -0.0745 0.1374 0.1780
H 0.0009 0.0145 0.2820

Bonds of each atom but hydrogen, with their lengths:
C1: C2 0.1524, H9 0.1089, H10 0.1090, H11 0.1093
C2: C1 0.1524, C3 0.1526, C4 0.1530, H12 0.1093
C3: C2 0.1526, H13 0.1090, H14 0.1092, H15 0.1089
C4: C2 0.1530, C5 0.1516, C7 0.1520, H16 0.1097
C5: C4 0.1516, O6 0.1206, H17 0.1105
O6: C5 0.1206
C7: C4 0.1520, Br8 0.1953, H18 0.1084, H19 0.1086
Br8: C7 0.1953

Double bond: C5=O6

C4 [C@H]: H16, C5, C7 anticlockwise seen from C2

SMILES: CC(C)[C@H](C=O)CBr

32
C15H15NO
C 0.0350 -0.3960 -0.2483
C 0.0146 -0.3735 -0.1179
C -0.0515 -0.2547 -0.0666
C -0.0719 -0.2303 0.0634
C -0.1414 -0.1079 0.1136
O -0.0607 -0.0310 0.2024
C 0.0579 0.0180 0.1433
C 0.1384 0.0884 0.2485
C 0.1000 0.1051 0.3748
C 0.0283 0.1122 0.0281
C -0.0610 0.2178 0.0470
C -0.0902 0.3043 -0.0572
C -0.0288 0.2862 -0.1816
C -0.0594 0.3755 -0.2896
N -0.0845 0.4477 -0.3766
C 0.0610 0.1815 -0.2009
C 0.0886 0.0947 -0.0960
H 0.0846 -0.4853 -0.2830
H 0.0018 -0.3250 -0.3229
H 0.0484 -0.4462 -0.0449
H -0.0857 -0.1823 -0.1400
H -0.0369 -0.3010 0.1380
H -0.2289 -0.1345 0.1725
H -0.1742 -0.0466 0.0290
H 0.1171 -0.0654 0.1037
H 0.2332 0.1280 0.2142
H 0.1631 0.1578 0.4448
H 0.0057 0.0661 0.4101
H -0.1077 0.2308 0.1436
H -0.1597 0.3859 -0.0434
H 0.1077 0.1681 -0.2975
H 0.1568 0.0120 -0.1111

Bonds of each atom but hydrogen, with their lengths:
C1: C2 0.1339, H18 0.1079, H19 0.1082
C2: C1 0.1339, C3 0.1453, H20 0.1084
C3: C2 0.1453, C4 0.1338, H21 0.1086
C4: C3 0.1338, C5 0.1494, H22 0.1086
C5: C4 0.1494, O6 0.1425, H23 0.1088, H24 0.1095
O6: C5 0.1425, C7 0.1413
C7: O6 0.1413, C8 0.1500, C10 0.1517, H25 0.1097
C8: C7 0.1500, C9 0.1331, H26 0.1083
C9: C8 0.1331, H27 0.1080, H28 0.1080
C10: C7 0.1517, C11 0.1396, C17 0.1391
C11: C10 0.1396, C12 0.1385, H29 0.1081
C12: C11 0.1385, C13 0.1399, H30 0.1081
C13: C12 0.1399, C14 0.1434, C16 0.1393
C14: C13 0.1434, N15 0.1158
N15: C14 0.1158
C16: C13 0.1393, C17 0.1389, H31 0.1081
C17: C10 0.1391, C16 0.1389, H32 0.1083

Double bonds: C1=C2, C3=C4, C8=C9
Triple bond: C14#N15
Aromatic bonds: C10:C11, C10:C17, C11:C12, C12:C13, C13:C16, C16:C17

C7 [C@H]: H25, C8, C10 anticlockwise seen from O6
C3=C4 E: C2 and C5 on opposite sides

SMILES: C=C/C=C/CO[C@H](C=C)c1ccc(C#N)cc1